Isomers (calculated, gas phase, 298.15 K)

C9H6F2 (±2 kJ/mol)

| isomer | enthalpy above the lowest of these (kJ/mol) |
| --- | --- |
| C#Cc1ccc(C(F)F)cc1 | 0.0 |
| C#Cc1cccc(C(F)F)c1 | 0.5 |
| FC=C=Cc1ccc(F)cc1 | 34.4 |
| FC1=C[C@@H]1c1ccc(F)cc1 | 129.0 |

C6H11NO2 (±0.8 kJ/mol)

| isomer | enthalpy above the lowest of these (kJ/mol) |
| --- | --- |
| OC/C=C/C=N/CCO | 0.0 |
| OC/C=C\C=N\CCO | 7.3 |
| OC/C=C/C=N\CCO | 10.4 |
| OC/C=C\C=N/CCO | 21.4 |

C10H9ClO2 (±2 kJ/mol)

| isomer | enthalpy above the lowest of these (kJ/mol) |
| --- | --- |
| O=C1O[C@@H](c2ccccc2)C[C@@H]1Cl | 0.0 |
| Cc1ccc(C(=O)CC(=O)Cl)cc1 | 3.6 |
| O=C(O)C/C=C/c1cccc(Cl)c1 | 6.8 |
| CC(=O)CC(=O)c1cccc(Cl)c1 | 24.0 |
| COC(=O)/C=C/c1ccc(Cl)cc1 | 41.7 |
| O=C=C(CCCl)Oc1ccccc1 | 184.7 |

C8H9NOS (±0.9 kJ/mol)

| isomer | enthalpy above the lowest of these (kJ/mol) |
| --- | --- |
| C=C/C=C(\CO)c1cscn1 | 0.0 |
| C=C/C=C(/CO)c1cscn1 | 0.6 |

C10H17NO2 (±1 kJ/mol)

| isomer | enthalpy above the lowest of these (kJ/mol) |
| --- | --- |
| CC[C@@H]1CCC(=O)[C@H](NC(C)=O)C1 | 0.0 |
| CC[C@@H]1CCC(=O)[C@@H](NC(C)=O)C1 | 3.7 |

C7H6N4O (±2 kJ/mol)

| isomer | enthalpy above the lowest of these (kJ/mol) |
| --- | --- |
| N#CCc1nccc(C(N)=O)n1 | 0.0 |
| CC(=O)Nc1ncc(C#N)cn1 | 16.7 |
| CC(=O)Nc1ccnc(C#N)n1 | 21.0 |
| CC(=O)Nc1nccc(C#N)n1 | 25.1 |
| CC(=O)Nc1cnc(C#N)cn1 | 43.3 |
| CC(=O)Nc1cnc(C#N)nc1 | 59.5 |
| C#Cc1nc(N)cc(C(N)=O)n1 | 103.6 |
| [N-]=[N+]=Nc1ccc(C(N)=O)cc1 | 137.1 |